Computed positions (Å), relaxed molecules. Atoms in the order of the SMILES, hydrogens last

CN(C)[C@H]1N[C@H]1C(F)F

Bonds of each atom but hydrogen, with their lengths:
C1: N2 1.457, H10 1.099, H11 1.089, H12 1.088
N2: C1 1.457, C3 1.458, C4 1.429
C3: N2 1.458, H13 1.088, H14 1.099, H15 1.087
C4: N2 1.429, N5 1.459, C6 1.478, H16 1.090
N5: C4 1.459, C6 1.473, H17 1.018
C6: C4 1.478, N5 1.473, C7 1.491, H18 1.081
C7: C6 1.491, F8 1.360, F9 1.362, H19 1.087
F8: C7 1.360
F9: C7 1.362

Angles: C1–N2–C3 111°, C1–N2–C4 110°, C3–N2–C4 110°, N2–C4–N5 118°, N2–C4–C6 119°, N5–C4–C6 60°, C4–N5–C6 61°, C4–C6–N5 59°, C4–C6–C7 119°, N5–C6–C7 119°, C6–C7–F8 110°, C6–C7–F9 109°, F8–C7–F9 107°

atom x y z
C1 -0.888 0.744 1.380
N2 -0.726 -0.216 0.296
C3 -1.583 -1.376 0.507
C4 0.638 -0.630 0.196
N5 1.096 -1.190 -1.071
C6 1.567 0.142 -0.655
C7 1.064 1.338 -1.390
F8 1.727 1.472 -2.570
F9 1.327 2.461 -0.665
H10 -0.615 0.317 2.355
H11 -0.263 1.617 1.196
H12 -1.928 1.061 1.426
H13 -2.623 -1.057 0.515
H14 -1.366 -1.882 1.458
H15 -1.444 -2.088 -0.303
H16 1.052 -1.135 1.069
H17 0.350 -1.072 -1.753
H18 2.616 0.196 -0.398
H19 -0.003 1.299 -1.594

O=C1C=C([N+](=O)[O-])C(=O)O1

Bonds of each atom but hydrogen, with their lengths:
O1: C2 1.188
C2: O1 1.188, C3 1.486, O10 1.382
C3: C2 1.486, C4 1.328, H11 1.076
C4: C3 1.328, N5 1.453, C8 1.496
N5: C4 1.453, O6 1.222, O7 1.217
O6: N5 1.222
O7: N5 1.217
C8: C4 1.496, O9 1.183, O10 1.387
O9: C8 1.183
O10: C2 1.382, C8 1.387

Angles: O1–C2–C3 129°, O1–C2–O10 123°, C3–C2–O10 108°, C2–C3–C4 107°, C3–C4–N5 125°, C3–C4–C8 110°, N5–C4–C8 125°, C4–N5–O6 116°, C4–N5–O7 117°, O6–N5–O7 127°, C4–C8–O9 132°, C4–C8–O10 106°, O9–C8–O10 123°, C2–O10–C8 110°

atom x y z
O1 1.092 -2.672 -0.787
C2 0.809 -1.599 -0.362
C3 -0.369 -0.749 -0.676
C4 -0.241 0.360 0.044
N5 -1.175 1.473 0.041
O6 -2.150 1.351 -0.685
O7 -0.911 2.424 0.753
C8 1.012 0.297 0.859
O9 1.491 1.064 1.621
O10 1.592 -0.926 0.557
H11 -1.149 -1.023 -1.364

O=CC/C=C\C1CCC1

Bonds of each atom but hydrogen, with their lengths:
O1: C2 1.207
C2: O1 1.207, C3 1.507, H10 1.105
C3: C2 1.507, C4 1.510, H11 1.091, H12 1.088
C4: C3 1.510, C5 1.337, H13 1.082
C5: C4 1.337, C6 1.485, H14 1.086
C6: C5 1.485, C7 1.553, C9 1.550, H15 1.091
C7: C6 1.553, C8 1.543, H16 1.091, H17 1.087
C8: C7 1.543, C9 1.543, H18 1.088, H19 1.086
C9: C6 1.550, C8 1.543, H20 1.088, H21 1.090

Angles: O1–C2–C3 124°, C2–C3–C4 109°, C3–C4–C5 124°, C4–C5–C6 126°, C5–C6–C7 118°, C5–C6–C9 119°, C7–C6–C9 87°, C6–C7–C8 88°, C7–C8–C9 88°, C6–C9–C8 89°

atom x y z
O1 -2.537 1.597 0.349
C2 -2.597 0.531 0.913
C3 -1.602 0.059 1.941
C4 -0.901 -1.178 1.433
C5 0.046 -1.166 0.489
C6 0.578 0.031 -0.211
C7 0.456 0.083 -1.758
C8 1.851 0.742 -1.802
C9 2.111 0.163 -0.396
H10 -3.398 -0.188 0.665
H11 -2.141 -0.176 2.860
H12 -0.907 0.872 2.143
H13 -1.218 -2.130 1.839
H14 0.472 -2.117 0.182
H15 0.172 0.953 0.207
H16 0.481 -0.924 -2.176
H17 -0.392 0.624 -2.170
H18 1.773 1.827 -1.775
H19 2.524 0.452 -2.604
H20 2.656 0.769 0.324
H21 2.573 -0.823 -0.455

CS(=O)(=O)[C@H]1C(=O)NC(=O)[C@H]1CCl

Bonds of each atom but hydrogen, with their lengths:
C1: S2 1.762, H14 1.087, H15 1.088, H16 1.084
S2: C1 1.762, O3 1.430, O4 1.435, C5 1.807
O3: S2 1.430
O4: S2 1.435
C5: S2 1.807, C6 1.528, C11 1.539, H17 1.087
C6: C5 1.528, O7 1.205, N8 1.374
O7: C6 1.205
N8: C6 1.374, C9 1.388, H18 1.007
C9: N8 1.388, O10 1.200, C11 1.524
O10: C9 1.200
C11: C5 1.539, C9 1.524, C12 1.515, H19 1.094
C12: C11 1.515, Cl13 1.779, H20 1.085, H21 1.083
Cl13: C12 1.779

Angles: C1–S2–O3 108°, C1–S2–O4 109°, C1–S2–C5 105°, O3–S2–O4 120°, O3–S2–C5 108°, O4–S2–C5 106°, S2–C5–C6 108°, S2–C5–C11 112°, C6–C5–C11 104°, C5–C6–O7 127°, C5–C6–N8 107°, O7–C6–N8 126°, C6–N8–C9 114°, N8–C9–O10 126°, N8–C9–C11 107°, O10–C9–C11 128°, C5–C11–C9 104°, C5–C11–C12 121°, C9–C11–C12 113°, C11–C12–Cl13 110°

atom x y z
C1 -2.025 1.924 0.362
S2 -0.351 1.430 0.123
O3 0.459 2.137 1.066
O4 -0.039 1.480 -1.277
C5 -0.322 -0.320 0.571
C6 -1.292 -1.054 -0.354
O7 -2.495 -1.053 -0.283
N8 -0.538 -1.687 -1.312
C9 0.833 -1.579 -1.125
O10 1.674 -1.968 -1.887
C11 1.038 -0.968 0.256
C12 2.329 -0.182 0.359
Cl13 2.788 0.031 2.065
H14 -2.292 1.770 1.404
H15 -2.029 2.985 0.122
H16 -2.678 1.367 -0.300
H17 -0.628 -0.393 1.612
H18 -0.947 -2.142 -2.112
H19 1.131 -1.829 0.925
H20 3.117 -0.752 -0.123
H21 2.266 0.802 -0.090

COC(=O)CCC(C)(C)C

Bonds of each atom but hydrogen, with their lengths:
C1: O2 1.432, H11 1.083, H12 1.088, H13 1.086
O2: C1 1.432, C3 1.345
C3: O2 1.345, O4 1.204, C5 1.505
O4: C3 1.204
C5: C3 1.505, C6 1.519, H14 1.091, H15 1.091
C6: C5 1.519, C7 1.534, H16 1.092, H17 1.092
C7: C6 1.534, C8 1.528, C9 1.528, C10 1.528
C8: C7 1.528, H18 1.092, H19 1.091, H20 1.090
C9: C7 1.528, H21 1.091, H22 1.090, H23 1.093
C10: C7 1.528, H24 1.091, H25 1.091, H26 1.091

Angles: C1–O2–C3 114°, O2–C3–O4 123°, O2–C3–C5 111°, O4–C3–C5 126°, C3–C5–C6 112°, C5–C6–C7 115°, C6–C7–C8 111°, C6–C7–C9 111°, C6–C7–C10 108°, C8–C7–C9 110°, C8–C7–C10 109°, C9–C7–C10 109°

atom x y z
C1 3.178 -3.206 -0.316
O2 2.000 -2.484 -0.693
C3 1.705 -1.445 0.108
O4 2.373 -1.138 1.062
C5 0.453 -0.748 -0.353
C6 0.098 0.438 0.528
C7 -1.175 1.196 0.130
C8 -2.399 0.284 0.196
C9 -1.047 1.778 -1.277
C10 -1.358 2.344 1.122
H11 3.277 -4.002 -1.043
H12 3.066 -3.612 0.687
H13 4.045 -2.553 -0.338
H14 -0.341 -1.496 -0.367
H15 0.610 -0.455 -1.392
H16 -0.007 0.090 1.558
H17 0.938 1.136 0.531
H18 -2.492 -0.171 1.184
H19 -3.307 0.856 0.001
H20 -2.348 -0.514 -0.545
H21 -1.913 2.399 -1.510
H22 -0.988 0.997 -2.035
H23 -0.154 2.402 -1.360
H24 -0.500 3.018 1.098
H25 -2.252 2.922 0.884
H26 -1.460 1.964 2.140

O[C@H](/C=C/C(F)F)c1ccc(Cl)cc1

Bonds of each atom but hydrogen, with their lengths:
O1: C2 1.417, H15 0.959
C2: O1 1.417, C3 1.497, C8 1.513, H16 1.097
C3: C2 1.497, C4 1.330, H17 1.085
C4: C3 1.330, C5 1.484, H18 1.081
C5: C4 1.484, F6 1.362, F7 1.362, H19 1.090
F6: C5 1.362
F7: C5 1.362
C8: C2 1.513, C9 1.389, C14 1.396
C9: C8 1.389, C10 1.392, H20 1.083
C10: C9 1.392, C11 1.387, H21 1.081
C11: C10 1.387, Cl12 1.729, C13 1.392
Cl12: C11 1.729
C13: C11 1.392, C14 1.387, H22 1.080
C14: C8 1.396, C13 1.387, H23 1.082

Angles: O1–C2–C3 108°, O1–C2–C8 112°, C3–C2–C8 111°, C2–C3–C4 124°, C3–C4–C5 121°, C4–C5–F6 110°, C4–C5–F7 110°, F6–C5–F7 106°, C2–C8–C9 121°, C2–C8–C14 120°, C9–C8–C14 119°, C8–C9–C10 121°, C9–C10–C11 119°, C10–C11–Cl12 119°, C10–C11–C13 121°, Cl12–C11–C13 119°, C11–C13–C14 119°, C8–C14–C13 121°

atom x y z
O1 0.208 1.939 -1.150
C2 0.810 0.987 -0.290
C3 1.221 -0.194 -1.113
C4 0.990 -0.320 -2.417
C5 1.416 -1.533 -3.158
F6 2.269 -1.198 -4.166
F7 0.342 -2.127 -3.748
C8 -0.124 0.567 0.824
C9 0.251 0.692 2.156
C10 -0.612 0.313 3.180
C11 -1.863 -0.188 2.852
Cl12 -2.950 -0.653 4.114
C13 -2.260 -0.322 1.525
C14 -1.385 0.054 0.517
H15 -0.145 2.645 -0.606
H16 1.713 1.410 0.168
H17 1.728 -0.984 -0.569
H18 0.490 0.453 -2.984
H19 1.910 -2.274 -2.530
H20 1.227 1.090 2.404
H21 -0.324 0.409 4.217
H22 -3.238 -0.718 1.295
H23 -1.680 -0.048 -0.519

C[C@H](O)CC(=O)Cc1ccc(Cl)cc1

Bonds of each atom but hydrogen, with their lengths:
C1: C2 1.511, H15 1.088, H16 1.088, H17 1.089
C2: C1 1.511, O3 1.418, C4 1.522, H18 1.095
O3: C2 1.418, H19 0.962
C4: C2 1.522, C5 1.509, H20 1.093, H21 1.096
C5: C4 1.509, O6 1.215, C7 1.516
O6: C5 1.215
C7: C5 1.516, C8 1.511, H22 1.091, H23 1.089
C8: C7 1.511, C9 1.395, C14 1.393
C9: C8 1.395, C10 1.388, H24 1.082
C10: C9 1.388, C11 1.389, H25 1.080
C11: C10 1.389, Cl12 1.730, C13 1.387
Cl12: C11 1.730
C13: C11 1.387, C14 1.391, H26 1.079
C14: C8 1.393, C13 1.391, H27 1.082

Angles: C1–C2–O3 107°, C1–C2–C4 112°, O3–C2–C4 111°, C2–C4–C5 113°, C4–C5–O6 122°, C4–C5–C7 117°, O6–C5–C7 121°, C5–C7–C8 110°, C7–C8–C9 120°, C7–C8–C14 121°, C9–C8–C14 119°, C8–C9–C10 121°, C9–C10–C11 119°, C10–C11–Cl12 119°, C10–C11–C13 121°, Cl12–C11–C13 119°, C11–C13–C14 119°, C8–C14–C13 121°

atom x y z
C1 -2.832 0.239 -2.411
C2 -1.596 0.994 -1.980
O3 -1.201 1.811 -3.069
C4 -0.473 0.047 -1.583
C5 0.773 0.757 -1.115
O6 0.916 1.959 -1.220
C7 1.841 -0.096 -0.459
C8 1.437 -0.407 0.963
C9 1.296 0.627 1.889
C10 0.903 0.366 3.194
C11 0.648 -0.945 3.576
Cl12 0.160 -1.279 5.202
C13 0.779 -1.991 2.674
C14 1.172 -1.713 1.369
H15 -3.612 0.941 -2.697
H16 -3.204 -0.390 -1.605
H17 -2.604 -0.388 -3.272
H18 -1.835 1.624 -1.117
H19 -0.459 2.335 -2.752
H20 -0.794 -0.635 -0.791
H21 -0.198 -0.575 -2.442
H22 1.965 -1.025 -1.017
H23 2.776 0.462 -0.483
H24 1.491 1.646 1.582
H25 0.796 1.166 3.911
H26 0.578 -3.003 2.989
H27 1.276 -2.526 0.663

CC[C@H]1C(=O)NC(=O)[C@@H]1C#N

Bonds of each atom but hydrogen, with their lengths:
C1: C2 1.521, H12 1.091, H13 1.090, H14 1.087
C2: C1 1.521, C3 1.523, H15 1.089, H16 1.093
C3: C2 1.523, C4 1.520, C9 1.540, H17 1.093
C4: C3 1.520, O5 1.202, N6 1.388
O5: C4 1.202
N6: C4 1.388, C7 1.378, H18 1.008
C7: N6 1.378, O8 1.199, C9 1.536
O8: C7 1.199
C9: C3 1.540, C7 1.536, C10 1.458, H19 1.092
C10: C9 1.458, N11 1.156
N11: C10 1.156

Angles: C1–C2–C3 112°, C2–C3–C4 112°, C2–C3–C9 115°, C4–C3–C9 104°, C3–C4–O5 127°, C3–C4–N6 108°, O5–C4–N6 125°, C4–N6–C7 115°, N6–C7–O8 126°, N6–C7–C9 106°, O8–C7–C9 127°, C3–C9–C7 105°, C3–C9–C10 114°, C7–C9–C10 112°, C9–C10–N11 178°

atom x y z
C1 0.893 1.988 -1.005
C2 0.076 0.750 -1.342
C3 -0.531 0.106 -0.103
C4 -1.435 -1.065 -0.451
O5 -2.290 -1.096 -1.295
N6 -1.113 -2.119 0.393
C7 -0.058 -1.879 1.247
O8 0.366 -2.628 2.082
C9 0.492 -0.493 0.880
C10 0.740 0.322 2.063
N11 0.912 1.001 2.982
H12 1.715 1.758 -0.326
H13 0.272 2.743 -0.522
H14 1.319 2.425 -1.905
H15 -0.737 0.999 -2.023
H16 0.699 0.011 -1.853
H17 -1.156 0.836 0.417
H18 -1.612 -2.995 0.384
H19 1.446 -0.666 0.377